## Conformers, calculated (gas phase, atoms numbered as in the SMILES, hydrogens last, ±0.4 kJ/mol)

### CC(=O)N/C=C/C=C/C=C\[N+](=O)[O-]

conformer  shape                                                                                         energy above the lowest (kJ/mol)
1          C1-C2-N4-C5 -178°; C2-N4-C5-C6 -180°; C5-C6-C7-C8 180°; C7-C8-C9-C10 180°; C9-C10-N11-O12 1°  0.00
2          C1-C2-N4-C5 0°; C2-N4-C5-C6 179°; C5-C6-C7-C8 -180°; C7-C8-C9-C10 -179°; C9-C10-N11-O12 -2°   7.03
3          C1-C2-N4-C5 176°; C2-N4-C5-C6 3°; C5-C6-C7-C8 -180°; C7-C8-C9-C10 179°; C9-C10-N11-O12 4°     9.57
4          C1-C2-N4-C5 179°; C2-N4-C5-C6 -177°; C5-C6-C7-C8 19°; C7-C8-C9-C10 -179°; C9-C10-N11-O12 -1°  16.17
5          C1-C2-N4-C5 0°; C2-N4-C5-C6 -4°; C5-C6-C7-C8 -179°; C7-C8-C9-C10 -179°; C9-C10-N11-O12 177°   20.35

### CC(=O)N/C=C/C=C/C=C/[Si](C)(C)C

conformer  shape                                                                                           energy above the lowest (kJ/mol)
1          C1-C2-N4-C5 -178°; C2-N4-C5-C6 180°; C5-C6-C7-C8 180°; C7-C8-C9-C10 179°; C9-C10-Si11-C12 118°  0.00
2          C1-C2-N4-C5 0°; C2-N4-C5-C6 179°; C5-C6-C7-C8 180°; C7-C8-C9-C10 180°; C9-C10-Si11-C12 -1°      5.47
3          C1-C2-N4-C5 -177°; C2-N4-C5-C6 -2°; C5-C6-C7-C8 180°; C7-C8-C9-C10 180°; C9-C10-Si11-C12 -60°   12.72
4          C1-C2-N4-C5 179°; C2-N4-C5-C6 178°; C5-C6-C7-C8 -24°; C7-C8-C9-C10 -179°; C9-C10-Si11-C12 119°  13.22